Conformers, computed (isolated molecules, atoms numbered as in the SMILES, hydrogens last, ±0.1 kcal/mol)

**O=[N+]([O-])c1cncc(CO)c1**

| conformer | shape | ΔE (kcal/mol) |
| --- | --- | --- |
| 1 | O1-N2-C4-C5 -1°; C7-C8-C9-O10 134°; C8-C9-O10-H16 -64° | 0.00 |
| 2 | O1-N2-C4-C5 -177°; C7-C8-C9-O10 178°; C8-C9-O10-H16 180° | 0.13 |
| 3 | O1-N2-C4-C5 -180°; C7-C8-C9-O10 64°; C8-C9-O10-H16 61° | 0.32 |
| 4 | O1-N2-C4-C5 -2°; C7-C8-C9-O10 0°; C8-C9-O10-H16 -179° | 0.45 |

**OCc1cncc(-c2ccccc2)c1**

| conformer | shape | ΔE (kcal/mol) |
| --- | --- | --- |
| 1 | H15-O1-C2-C3 -59°; O1-C2-C3-C4 125°; C6-C7-C8-C9 38° | 0.00 |
| 2 | H15-O1-C2-C3 173°; O1-C2-C3-C4 156°; C6-C7-C8-C9 38° | 0.74 |
| 3 | H15-O1-C2-C3 171°; O1-C2-C3-C4 -31°; C6-C7-C8-C9 140° | 1.49 |

**OCc1cncc(C(F)(F)F)c1**

| conformer | shape | ΔE (kcal/mol) |
| --- | --- | --- |
| 1 | H13-O1-C2-C3 -62°; O1-C2-C3-C4 131°; C6-C7-C8-F9 33° | 0.00 |
| 2 | H13-O1-C2-C3 -178°; O1-C2-C3-C4 178°; C6-C7-C8-F9 102° | 0.26 |
| 3 | H13-O1-C2-C3 180°; O1-C2-C3-C4 2°; C6-C7-C8-F9 -22° | 0.83 |

**OCc1cncc(CO)c1**

| conformer | shape | ΔE (kcal/mol) |
| --- | --- | --- |
| 1 | H11-O1-C2-C3 -58°; O1-C2-C3-C4 125°; C6-C7-C8-O9 -124°; C7-C8-O9-H18 58° | 0.00 |
| 2 | H11-O1-C2-C3 175°; O1-C2-C3-C4 154°; C6-C7-C8-O9 -66°; C7-C8-O9-H18 -52° | 0.84 |
| 3 | H11-O1-C2-C3 58°; O1-C2-C3-C4 -129°; C6-C7-C8-O9 33°; C7-C8-O9-H18 -173° | 0.97 |
| 4 | H11-O1-C2-C3 173°; O1-C2-C3-C4 138°; C6-C7-C8-O9 143°; C7-C8-O9-H18 173° | 1.44 |
| 5 | H11-O1-C2-C3 175°; O1-C2-C3-C4 160°; C6-C7-C8-O9 26°; C7-C8-O9-H18 -173° | 1.74 |

**OCc1cncc(O)c1**

| conformer | shape | ΔE (kcal/mol) |
| --- | --- | --- |
| 1 | H10-O1-C2-C3 -60°; O1-C2-C3-C4 130°; C6-C7-O8-H15 -180° | 0.00 |
| 2 | H10-O1-C2-C3 53°; O1-C2-C3-C4 54°; C6-C7-O8-H15 0° | 0.38 |
| 3 | H10-O1-C2-C3 -174°; O1-C2-C3-C4 -151°; C6-C7-O8-H15 1° | 0.64 |
| 4 | H10-O1-C2-C3 177°; O1-C2-C3-C4 167°; C6-C7-O8-H15 -180° | 0.65 |
| 5 | H10-O1-C2-C3 -173°; O1-C2-C3-C4 24°; C6-C7-O8-H15 -1° | 1.24 |

**Sc1cncc(-c2ccccc2)c1**

| conformer | shape | ΔE (kcal/mol) |
| --- | --- | --- |
| 1 | H14-S1-C2-C3 -6°; C5-C6-C7-C8 38° | 0.00 |
| 2 | H14-S1-C2-C3 -176°; C5-C6-C7-C8 40° | 0.38 |